# Isomers, calculated (isolated molecules, 298.15 K)

## C9H13NO2 (±0.9 kJ/mol)

| isomer | enthalpy above the lowest of these (kJ/mol) |
| --- | --- |
| C=C[C@H](C=O)C[C@@H](C=C)C(N)=O | 3.7 |
| C=C[C@H](C=O)C[C@H](C=C)C(N)=O | 0.0 |

## C10H10N2Si (±1 kJ/mol)

| isomer | enthalpy above the lowest of these (kJ/mol) |
| --- | --- |
| N#Cc1ccc(/C=C\C=N/[SiH3])cc1 | 25.4 |
| N#Cc1ccc(/C=C\C=N\[SiH3])cc1 | 14.7 |
| N#Cc1ccc(/C=C/C=N\[SiH3])cc1 | 10.4 |
| N#Cc1ccc(/C=C/C=N/[SiH3])cc1 | 0.0 |

## C12H12ClNO2 (±1.1 kJ/mol)

| isomer | enthalpy above the lowest of these (kJ/mol) |
| --- | --- |
| CC(=O)[C@H]1C[C@H](Cl)c2c(C(N)=O)cccc21 | 0.5 |
| CC(=O)[C@H]1C[C@@H](Cl)c2c(C(N)=O)cccc21 | 0.0 |

## C3H3Cl (±0.9 kJ/mol)

| isomer | enthalpy above the lowest of these (kJ/mol) |
| --- | --- |
| ClC1=CC1 | 85.5 |
| ClC1C=C1 | 61.3 |
| CC#CCl | 13.0 |
| chloromethylacetylene (C#CCCl) | 5.4 |
| C=C=CCl | 0.0 |

## C11H11NO5 (±3 kJ/mol)

| isomer | enthalpy above the lowest of these (kJ/mol) |
| --- | --- |
| O=C(Cc1ccc([N+](=O)[O-])cc1)OC[C@H]1CO1 | 479.5 |
| C=C[C@H](OC(=O)C[N+](=O)[O-])Oc1ccccc1 | 465.9 |
| COCOC(=O)/C=C/c1ccc([N+](=O)[O-])cc1 | 443.9 |
| COCC(=O)/C=C(\O)c1ccc([N+](=O)[O-])cc1 | 441.9 |
| CC(=O)COC(=O)Cc1ccc([N+](=O)[O-])cc1 | 360.7 |
| COC(=O)CNC(=O)c1cccc(C(=O)O)c1 | 0.0 |

## C6H7N3O (±1.9 kJ/mol)

| isomer | enthalpy above the lowest of these (kJ/mol) |
| --- | --- |
| Cc1ncnc(CC=O)n1 | 67.6 |
| CC(=O)Nc1cncnc1 | 36.8 |
| CC(=O)c1ccnc(N)n1 | 11.9 |
| Cc1ncc(C(N)=O)cn1 | 0.0 |